## Binding of pairs of molecules, computed (isolated molecules, best geometry found, against the relaxed molecules far apart, ±0.1 kcal/mol)

pair: interaction energy (kcal/mol)
- Fc1ccccc1 (fluorobenzene) with FF (fluorine): -1.3
- CC (ethane) with OCCO (ethylene glycol): -1.8
- CBr (bromomethane) with S=C=S (carbon disulfide): -2.0
- CC(=O)C=S with CC#N (acetonitrile): -5.4
- C[NH3+] (methylammonium) with Br (hydrogen bromide): -7.8
- C=COCO with Oc1ccccc1 (phenol): -8.7
- C[N+](C)(C)C (tetramethylammonium) with CC(C)=O (acetone): -15.3
- [SH-] (hydrosulfide) with O=CC=O (glyoxal): -24.3